Conformers, calculated (isolated molecules, atoms numbered as in the SMILES, hydrogens last, from a machine-learned potential, ±0.1 kcal/mol)

ON[C@H]1CN[C@H]2NCC[C@H]21:

conformer,shape,relative energy (kcal/mol)
1,H11-O1-N2-C3 127°; O1-N2-C3-C4 170°,0.00
2,H11-O1-N2-C3 -126°; O1-N2-C3-C4 -172°,0.56
3,H11-O1-N2-C3 125°; O1-N2-C3-C4 171°,0.60
4,H11-O1-N2-C3 -125°; O1-N2-C3-C4 75°,0.87
5,H11-O1-N2-C3 126°; O1-N2-C3-C4 57°,1.28

ON[C@H]1CN[C@H]2NCC[C@@H]21:

conformer,shape,relative energy (kcal/mol)
1,H11-O1-N2-C3 -127°; O1-N2-C3-C4 75°,0.00
2,H11-O1-N2-C3 -126°; O1-N2-C3-C4 -171°,0.14
3,H11-O1-N2-C3 125°; O1-N2-C3-C4 54°,0.22
4,H11-O1-N2-C3 123°; O1-N2-C3-C4 169°,0.40
5,H11-O1-N2-C3 -124°; O1-N2-C3-C4 -48°,0.41

ON[C@H]1CN[C@@H]2NCC[C@H]21:

conformer,shape,relative energy (kcal/mol)
1,H11-O1-N2-C3 125°; O1-N2-C3-C4 164°,0.00
2,H11-O1-N2-C3 -130°; O1-N2-C3-C4 75°,0.30
3,H11-O1-N2-C3 -124°; O1-N2-C3-C4 -179°,1.06
4,H11-O1-N2-C3 124°; O1-N2-C3-C4 58°,1.29
5,H11-O1-N2-C3 125°; O1-N2-C3-C4 -70°,1.36

ON[C@H]1CN[C@@H]2NCC[C@@H]21:

conformer,shape,relative energy (kcal/mol)
1,H11-O1-N2-C3 128°; O1-N2-C3-C4 175°,0.00
2,H11-O1-N2-C3 125°; O1-N2-C3-C4 55°,0.81
3,H11-O1-N2-C3 -126°; O1-N2-C3-C4 76°,2.27
4,H11-O1-N2-C3 -125°; O1-N2-C3-C4 -173°,2.47
5,H11-O1-N2-C3 -126°; O1-N2-C3-C4 -174°,2.93

ON[C@H]1CNC[C@H]1Nc1ccncc1:

conformer,shape,relative energy (kcal/mol)
1,H15-O1-N2-C3 -128°; O1-N2-C3-C4 180°; C6-C7-N8-C9 -125°; C7-N8-C9-C10 151°,0.00
2,H15-O1-N2-C3 116°; O1-N2-C3-C4 163°; C6-C7-N8-C9 -167°; C7-N8-C9-C10 -159°,0.01
3,H15-O1-N2-C3 128°; O1-N2-C3-C4 -69°; C6-C7-N8-C9 -75°; C7-N8-C9-C10 163°; hydrogen bond N8-H···O1 2.07 Å,0.04
4,H15-O1-N2-C3 -123°; O1-N2-C3-C4 177°; C6-C7-N8-C9 -76°; C7-N8-C9-C10 -168°; hydrogen bond N8-H···O1 1.95 Å,0.65
5,H15-O1-N2-C3 -129°; O1-N2-C3-C4 76°; C6-C7-N8-C9 -176°; C7-N8-C9-C10 16°,0.81

ON[C@H]1CNCN1:

conformer,shape,relative energy (kcal/mol)
1,H8-O1-N2-C3 45°; O1-N2-C3-C4 -171°; hydrogen bond O1-H···N7 2.18 Å,0.00
2,H8-O1-N2-C3 45°; O1-N2-C3-C4 -164°; hydrogen bond O1-H···N7 2.11 Å,0.69
3,H8-O1-N2-C3 -128°; O1-N2-C3-C4 75°,0.73
4,H8-O1-N2-C3 -47°; O1-N2-C3-C4 -74°; hydrogen bond O1-H···N7 2.10 Å,1.16
5,H8-O1-N2-C3 123°; O1-N2-C3-C4 67°,1.81